Bond strengths, calculated (isolated molecules, 298.15 K, some bonds left out, ±0.03 eV):

CC(=O)OC(Br)NC(=O)c1ccccc1:

{"bond": "C-H", "radicals_formed": "CC(=O)OC(Br)NC(=O)c1c[c]ccc1 + hydrogen atom ([H])", "bond_dissociation_enthalpy_ev": 4.900}
{"bond": "C-H", "radicals_formed": "CC(=O)OC(Br)NC(=O)c1cc[c]cc1 + hydrogen atom ([H])", "bond_dissociation_enthalpy_ev": 4.899}
{"bond": "C-H", "radicals_formed": "CC(=O)OC(Br)NC(=O)c1[c]cccc1 + hydrogen atom ([H])", "bond_dissociation_enthalpy_ev": 4.829}
{"bond": "N-H", "radicals_formed": "CC(=O)OC(Br)[N]C(=O)c1ccccc1 + hydrogen atom ([H])", "bond_dissociation_enthalpy_ev": 4.630}
{"bond": "C-C", "radicals_formed": "CC(=O)OC(Br)N[C]=O + phenyl radical ([c]1ccccc1)", "bond_dissociation_enthalpy_ev": 4.481}
{"bond": "C-H", "radicals_formed": "CC(=O)O[C](Br)NC(=O)c1ccccc1 + hydrogen atom ([H])", "bond_dissociation_enthalpy_ev": 4.362}
{"bond": "C-H", "radicals_formed": "[CH2]C(=O)OC(Br)NC(=O)c1ccccc1 + hydrogen atom ([H])", "bond_dissociation_enthalpy_ev": 4.274}
{"bond": "C-N", "radicals_formed": "CC(=O)O[CH]Br + [NH]C(=O)c1ccccc1", "bond_dissociation_enthalpy_ev": 4.198}
{"bond": "C-C", "radicals_formed": "methyl radical ([CH3]) + O=[C]OC(Br)NC(=O)c1ccccc1", "bond_dissociation_enthalpy_ev": 4.183}
{"bond": "C-N", "radicals_formed": "CC(=O)OC([NH])Br + O=[C]c1ccccc1", "bond_dissociation_enthalpy_ev": 4.109}
{"bond": "C-O", "radicals_formed": "CC([O])=O + O=C(N[CH]Br)c1ccccc1", "bond_dissociation_enthalpy_ev": 3.682}
{"bond": "C-Br", "radicals_formed": "CC(=O)O[CH]NC(=O)c1ccccc1 + bromine atom ([Br])", "bond_dissociation_enthalpy_ev": 2.830}

CC(=O)OC(Cl)NC(=O)c1ccccc1:

{"bond": "C-H", "radicals_formed": "CC(=O)OC(Cl)NC(=O)c1c[c]ccc1 + hydrogen atom ([H])", "bond_dissociation_enthalpy_ev": 4.900}
{"bond": "C-H", "radicals_formed": "CC(=O)OC(Cl)NC(=O)c1cc[c]cc1 + hydrogen atom ([H])", "bond_dissociation_enthalpy_ev": 4.899}
{"bond": "C-H", "radicals_formed": "CC(=O)OC(Cl)NC(=O)c1[c]cccc1 + hydrogen atom ([H])", "bond_dissociation_enthalpy_ev": 4.849}
{"bond": "N-H", "radicals_formed": "CC(=O)OC(Cl)[N]C(=O)c1ccccc1 + hydrogen atom ([H])", "bond_dissociation_enthalpy_ev": 4.712}
{"bond": "C-C", "radicals_formed": "CC(=O)OC(Cl)N[C]=O + phenyl radical ([c]1ccccc1)", "bond_dissociation_enthalpy_ev": 4.472}
{"bond": "C-H", "radicals_formed": "CC(=O)O[C](Cl)NC(=O)c1ccccc1 + hydrogen atom ([H])", "bond_dissociation_enthalpy_ev": 4.337}
{"bond": "C-O", "radicals_formed": "acetyl radical (C[C]=O) + [O]C(Cl)NC(=O)c1ccccc1", "bond_dissociation_enthalpy_ev": 4.332}
{"bond": "C-H", "radicals_formed": "[CH2]C(=O)OC(Cl)NC(=O)c1ccccc1 + hydrogen atom ([H])", "bond_dissociation_enthalpy_ev": 4.274}
{"bond": "C-N", "radicals_formed": "CC(=O)OC([NH])Cl + O=[C]c1ccccc1", "bond_dissociation_enthalpy_ev": 4.176}
{"bond": "C-C", "radicals_formed": "methyl radical ([CH3]) + O=[C]OC(Cl)NC(=O)c1ccccc1", "bond_dissociation_enthalpy_ev": 4.170}
{"bond": "C-N", "radicals_formed": "CC(=O)O[CH]Cl + [NH]C(=O)c1ccccc1", "bond_dissociation_enthalpy_ev": 4.159}
{"bond": "C-O", "radicals_formed": "CC([O])=O + O=C(N[CH]Cl)c1ccccc1", "bond_dissociation_enthalpy_ev": 3.671}
{"bond": "C-Cl", "radicals_formed": "CC(=O)O[CH]NC(=O)c1ccccc1 + chlorine atom ([Cl])", "bond_dissociation_enthalpy_ev": 3.456}

CC(=O)OC(NC(=O)c1ccccc1)C(C)(C)C:

{"bond": "C-H", "radicals_formed": "CC(=O)OC(NC(=O)c1cc[c]cc1)C(C)(C)C + hydrogen atom ([H])", "bond_dissociation_enthalpy_ev": 4.896}
{"bond": "C-H", "radicals_formed": "CC(=O)OC(NC(=O)c1c[c]ccc1)C(C)(C)C + hydrogen atom ([H])", "bond_dissociation_enthalpy_ev": 4.893}
{"bond": "C-H", "radicals_formed": "CC(=O)OC(NC(=O)c1[c]cccc1)C(C)(C)C + hydrogen atom ([H])", "bond_dissociation_enthalpy_ev": 4.823}
{"bond": "N-H", "radicals_formed": "CC(=O)OC([N]C(=O)c1ccccc1)C(C)(C)C + hydrogen atom ([H])", "bond_dissociation_enthalpy_ev": 4.607}
{"bond": "C-C", "radicals_formed": "CC(=O)OC(N[C]=O)C(C)(C)C + phenyl radical ([c]1ccccc1)", "bond_dissociation_enthalpy_ev": 4.416}
{"bond": "C-H", "radicals_formed": "[CH2]C(C)(C)C(NC(=O)c1ccccc1)OC(C)=O + hydrogen atom ([H])", "bond_dissociation_enthalpy_ev": 4.392}
{"bond": "C-H", "radicals_formed": "CC(=O)O[C](NC(=O)c1ccccc1)C(C)(C)C + hydrogen atom ([H])", "bond_dissociation_enthalpy_ev": 4.336}
{"bond": "C-H", "radicals_formed": "[CH2]C(=O)OC(NC(=O)c1ccccc1)C(C)(C)C + hydrogen atom ([H])", "bond_dissociation_enthalpy_ev": 4.286}
{"bond": "C-O", "radicals_formed": "acetyl radical (C[C]=O) + CC(C)(C)C([O])NC(=O)c1ccccc1", "bond_dissociation_enthalpy_ev": 4.223}
{"bond": "C-N", "radicals_formed": "CC(=O)O[CH]C(C)(C)C + [NH]C(=O)c1ccccc1", "bond_dissociation_enthalpy_ev": 4.163}
{"bond": "C-N", "radicals_formed": "CC(=O)OC([NH])C(C)(C)C + O=[C]c1ccccc1", "bond_dissociation_enthalpy_ev": 4.146}
{"bond": "C-C", "radicals_formed": "methyl radical ([CH3]) + CC(C)(C)C(NC(=O)c1ccccc1)O[C]=O", "bond_dissociation_enthalpy_ev": 4.058}
{"bond": "C-C", "radicals_formed": "C[C](C)C(NC(=O)c1ccccc1)OC(C)=O + methyl radical ([CH3])", "bond_dissociation_enthalpy_ev": 3.802}
{"bond": "C-O", "radicals_formed": "CC([O])=O + CC(C)(C)[CH]NC(=O)c1ccccc1", "bond_dissociation_enthalpy_ev": 3.712}
{"bond": "C-C", "radicals_formed": "CC(=O)O[CH]NC(=O)c1ccccc1 + tert-butyl radical (C[C](C)C)", "bond_dissociation_enthalpy_ev": 3.666}

CC(=O)OC(NC(=O)c1ccccc1)C(C)C:

{"bond": "C-H", "radicals_formed": "CC(=O)OC(NC(=O)c1c[c]ccc1)C(C)C + hydrogen atom ([H])", "bond_dissociation_enthalpy_ev": 4.896}
{"bond": "C-H", "radicals_formed": "CC(=O)OC(NC(=O)c1cc[c]cc1)C(C)C + hydrogen atom ([H])", "bond_dissociation_enthalpy_ev": 4.893}
{"bond": "C-H", "radicals_formed": "CC(=O)OC(NC(=O)c1[c]cccc1)C(C)C + hydrogen atom ([H])", "bond_dissociation_enthalpy_ev": 4.810}
{"bond": "N-H", "radicals_formed": "CC(=O)OC([N]C(=O)c1ccccc1)C(C)C + hydrogen atom ([H])", "bond_dissociation_enthalpy_ev": 4.668}
{"bond": "C-H", "radicals_formed": "[CH2]C(C)C(NC(=O)c1ccccc1)OC(C)=O + hydrogen atom ([H])", "bond_dissociation_enthalpy_ev": 4.430}
{"bond": "C-C", "radicals_formed": "CC(=O)OC(N[C]=O)C(C)C + phenyl radical ([c]1ccccc1)", "bond_dissociation_enthalpy_ev": 4.414}
{"bond": "C-H", "radicals_formed": "CC(=O)O[C](NC(=O)c1ccccc1)C(C)C + hydrogen atom ([H])", "bond_dissociation_enthalpy_ev": 4.290}
{"bond": "C-H", "radicals_formed": "[CH2]C(=O)OC(NC(=O)c1ccccc1)C(C)C + hydrogen atom ([H])", "bond_dissociation_enthalpy_ev": 4.269}
{"bond": "C-O", "radicals_formed": "acetyl radical (C[C]=O) + CC(C)C([O])NC(=O)c1ccccc1", "bond_dissociation_enthalpy_ev": 4.269}
{"bond": "C-H", "radicals_formed": "C[C](C)C(NC(=O)c1ccccc1)OC(C)=O + hydrogen atom ([H])", "bond_dissociation_enthalpy_ev": 4.262}
{"bond": "C-N", "radicals_formed": "CC(=O)O[CH]C(C)C + [NH]C(=O)c1ccccc1", "bond_dissociation_enthalpy_ev": 4.201}
{"bond": "C-N", "radicals_formed": "CC(=O)OC([NH])C(C)C + O=[C]c1ccccc1", "bond_dissociation_enthalpy_ev": 4.200}
{"bond": "C-C", "radicals_formed": "methyl radical ([CH3]) + CC(C)C(NC(=O)c1ccccc1)O[C]=O", "bond_dissociation_enthalpy_ev": 4.082}
{"bond": "C-C", "radicals_formed": "C[CH]C(NC(=O)c1ccccc1)OC(C)=O + methyl radical ([CH3])", "bond_dissociation_enthalpy_ev": 3.860}
{"bond": "C-C", "radicals_formed": "CC(=O)O[CH]NC(=O)c1ccccc1 + isopropyl radical (C[CH]C)", "bond_dissociation_enthalpy_ev": 3.758}
{"bond": "C-O", "radicals_formed": "CC([O])=O + CC(C)[CH]NC(=O)c1ccccc1", "bond_dissociation_enthalpy_ev": 3.744}

CC(=O)OC(NC(=O)c1ccccc1)C(F)(F)F:

{"bond": "C-F", "radicals_formed": "CC(=O)OC(NC(=O)c1ccccc1)[C](F)F + fluorine atom ([F])", "bond_dissociation_enthalpy_ev": 5.454}
{"bond": "C-H", "radicals_formed": "CC(=O)OC(NC(=O)c1cc[c]cc1)C(F)(F)F + hydrogen atom ([H])", "bond_dissociation_enthalpy_ev": 4.903}
{"bond": "C-H", "radicals_formed": "CC(=O)OC(NC(=O)c1c[c]ccc1)C(F)(F)F + hydrogen atom ([H])", "bond_dissociation_enthalpy_ev": 4.903}
{"bond": "C-H", "radicals_formed": "CC(=O)OC(NC(=O)c1[c]cccc1)C(F)(F)F + hydrogen atom ([H])", "bond_dissociation_enthalpy_ev": 4.797}
{"bond": "N-H", "radicals_formed": "CC(=O)OC([N]C(=O)c1ccccc1)C(F)(F)F + hydrogen atom ([H])", "bond_dissociation_enthalpy_ev": 4.694}
{"bond": "C-C", "radicals_formed": "CC(=O)OC(N[C]=O)C(F)(F)F + phenyl radical ([c]1ccccc1)", "bond_dissociation_enthalpy_ev": 4.452}
{"bond": "C-H", "radicals_formed": "CC(=O)O[C](NC(=O)c1ccccc1)C(F)(F)F + hydrogen atom ([H])", "bond_dissociation_enthalpy_ev": 4.363}
{"bond": "C-O", "radicals_formed": "acetyl radical (C[C]=O) + [O]C(NC(=O)c1ccccc1)C(F)(F)F", "bond_dissociation_enthalpy_ev": 4.326}
{"bond": "C-H", "radicals_formed": "[CH2]C(=O)OC(NC(=O)c1ccccc1)C(F)(F)F + hydrogen atom ([H])", "bond_dissociation_enthalpy_ev": 4.284}
{"bond": "C-N", "radicals_formed": "CC(=O)OC([NH])C(F)(F)F + O=[C]c1ccccc1", "bond_dissociation_enthalpy_ev": 4.194}
{"bond": "C-C", "radicals_formed": "methyl radical ([CH3]) + O=[C]OC(NC(=O)c1ccccc1)C(F)(F)F", "bond_dissociation_enthalpy_ev": 4.147}
{"bond": "C-N", "radicals_formed": "CC(=O)O[CH]C(F)(F)F + [NH]C(=O)c1ccccc1", "bond_dissociation_enthalpy_ev": 4.121}
{"bond": "C-C", "radicals_formed": "CC(=O)O[CH]NC(=O)c1ccccc1 + F[C](F)F", "bond_dissociation_enthalpy_ev": 3.968}
{"bond": "C-O", "radicals_formed": "CC([O])=O + O=C(N[CH]C(F)(F)F)c1ccccc1", "bond_dissociation_enthalpy_ev": 3.538}

CC(=O)OC(NC(=O)c1ccccc1)C1CC1:

{"bond": "C-H", "radicals_formed": "CC(=O)OC(NC(=O)c1c[c]ccc1)C1CC1 + hydrogen atom ([H])", "bond_dissociation_enthalpy_ev": 4.890}
{"bond": "C-H", "radicals_formed": "CC(=O)OC(NC(=O)c1cc[c]cc1)C1CC1 + hydrogen atom ([H])", "bond_dissociation_enthalpy_ev": 4.885}
{"bond": "C-H", "radicals_formed": "CC(=O)OC(NC(=O)c1[c]cccc1)C1CC1 + hydrogen atom ([H])", "bond_dissociation_enthalpy_ev": 4.812}
{"bond": "C-H", "radicals_formed": "CC(=O)OC(NC(=O)c1ccccc1)C1[CH]C1 + hydrogen atom ([H])", "bond_dissociation_enthalpy_ev": 4.743}
{"bond": "C-H", "radicals_formed": "CC(=O)OC(NC(=O)c1ccccc1)[C]1CC1 + hydrogen atom ([H])", "bond_dissociation_enthalpy_ev": 4.691}
{"bond": "N-H", "radicals_formed": "CC(=O)OC([N]C(=O)c1ccccc1)C1CC1 + hydrogen atom ([H])", "bond_dissociation_enthalpy_ev": 4.673}
{"bond": "C-C", "radicals_formed": "CC(=O)OC(N[C]=O)C1CC1 + phenyl radical ([c]1ccccc1)", "bond_dissociation_enthalpy_ev": 4.418}
{"bond": "C-O", "radicals_formed": "acetyl radical (C[C]=O) + [O]C(NC(=O)c1ccccc1)C1CC1", "bond_dissociation_enthalpy_ev": 4.347}
{"bond": "C-H", "radicals_formed": "CC(=O)O[C](NC(=O)c1ccccc1)C1CC1 + hydrogen atom ([H])", "bond_dissociation_enthalpy_ev": 4.287}
{"bond": "C-H", "radicals_formed": "[CH2]C(=O)OC(NC(=O)c1ccccc1)C1CC1 + hydrogen atom ([H])", "bond_dissociation_enthalpy_ev": 4.270}
{"bond": "C-C", "radicals_formed": "CC(=O)O[CH]NC(=O)c1ccccc1 + [CH]1CC1", "bond_dissociation_enthalpy_ev": 4.223}
{"bond": "C-N", "radicals_formed": "CC(=O)OC([NH])C1CC1 + O=[C]c1ccccc1", "bond_dissociation_enthalpy_ev": 4.220}
{"bond": "C-N", "radicals_formed": "CC(=O)O[CH]C1CC1 + [NH]C(=O)c1ccccc1", "bond_dissociation_enthalpy_ev": 4.126}
{"bond": "C-C", "radicals_formed": "methyl radical ([CH3]) + O=[C]OC(NC(=O)c1ccccc1)C1CC1", "bond_dissociation_enthalpy_ev": 4.080}
{"bond": "C-O", "radicals_formed": "CC([O])=O + O=C(N[CH]C1CC1)c1ccccc1", "bond_dissociation_enthalpy_ev": 3.694}

CC(=O)OC(NC(=O)c1ccccc1)N(C)C:

{"bond": "C-H", "radicals_formed": "CC(=O)OC(NC(=O)c1cc[c]cc1)N(C)C + hydrogen atom ([H])", "bond_dissociation_enthalpy_ev": 4.894}
{"bond": "C-H", "radicals_formed": "CC(=O)OC(NC(=O)c1c[c]ccc1)N(C)C + hydrogen atom ([H])", "bond_dissociation_enthalpy_ev": 4.894}
{"bond": "C-H", "radicals_formed": "CC(=O)OC(NC(=O)c1[c]cccc1)N(C)C + hydrogen atom ([H])", "bond_dissociation_enthalpy_ev": 4.814}
{"bond": "N-H", "radicals_formed": "CC(=O)OC([N]C(=O)c1ccccc1)N(C)C + hydrogen atom ([H])", "bond_dissociation_enthalpy_ev": 4.597}
{"bond": "C-C", "radicals_formed": "CC(=O)OC(N[C]=O)N(C)C + phenyl radical ([c]1ccccc1)", "bond_dissociation_enthalpy_ev": 4.410}
{"bond": "C-H", "radicals_formed": "[CH2]C(=O)OC(NC(=O)c1ccccc1)N(C)C + hydrogen atom ([H])", "bond_dissociation_enthalpy_ev": 4.288}
{"bond": "C-H", "radicals_formed": "CC(=O)O[C](NC(=O)c1ccccc1)N(C)C + hydrogen atom ([H])", "bond_dissociation_enthalpy_ev": 4.230}
{"bond": "C-O", "radicals_formed": "acetyl radical (C[C]=O) + CN(C)C([O])NC(=O)c1ccccc1", "bond_dissociation_enthalpy_ev": 4.173}
{"bond": "C-N", "radicals_formed": "CC(=O)OC([NH])N(C)C + O=[C]c1ccccc1", "bond_dissociation_enthalpy_ev": 4.164}
{"bond": "C-H", "radicals_formed": "[CH2]N(C)C(NC(=O)c1ccccc1)OC(C)=O + hydrogen atom ([H])", "bond_dissociation_enthalpy_ev": 4.137}
{"bond": "C-C", "radicals_formed": "methyl radical ([CH3]) + CN(C)C(NC(=O)c1ccccc1)O[C]=O", "bond_dissociation_enthalpy_ev": 4.058}
{"bond": "C-N", "radicals_formed": "CC(=O)O[CH]N(C)C + [NH]C(=O)c1ccccc1", "bond_dissociation_enthalpy_ev": 4.052}
{"bond": "C-O", "radicals_formed": "CC([O])=O + CN(C)[CH]NC(=O)c1ccccc1", "bond_dissociation_enthalpy_ev": 3.727}
{"bond": "C-N", "radicals_formed": "CC(=O)O[CH]NC(=O)c1ccccc1 + C[N]C", "bond_dissociation_enthalpy_ev": 3.498}
{"bond": "C-N", "radicals_formed": "C[N]C(NC(=O)c1ccccc1)OC(C)=O + methyl radical ([CH3])", "bond_dissociation_enthalpy_ev": 3.480}

CC(=O)OC(NC(=O)c1ccccc1)OC(C)=O:

{"bond": "C-H", "radicals_formed": "CC(=O)OC(NC(=O)c1c[c]ccc1)OC(C)=O + hydrogen atom ([H])", "bond_dissociation_enthalpy_ev": 4.901}
{"bond": "C-H", "radicals_formed": "CC(=O)OC(NC(=O)c1cc[c]cc1)OC(C)=O + hydrogen atom ([H])", "bond_dissociation_enthalpy_ev": 4.896}
{"bond": "C-H", "radicals_formed": "CC(=O)OC(NC(=O)c1[c]cccc1)OC(C)=O + hydrogen atom ([H])", "bond_dissociation_enthalpy_ev": 4.828}
{"bond": "N-H", "radicals_formed": "CC(=O)OC([N]C(=O)c1ccccc1)OC(C)=O + hydrogen atom ([H])", "bond_dissociation_enthalpy_ev": 4.778}
{"bond": "C-C", "radicals_formed": "CC(=O)OC(N[C]=O)OC(C)=O + phenyl radical ([c]1ccccc1)", "bond_dissociation_enthalpy_ev": 4.452}
{"bond": "C-H", "radicals_formed": "CC(=O)O[C](NC(=O)c1ccccc1)OC(C)=O + hydrogen atom ([H])", "bond_dissociation_enthalpy_ev": 4.376}
{"bond": "C-N", "radicals_formed": "CC(=O)O[CH]OC(C)=O + [NH]C(=O)c1ccccc1", "bond_dissociation_enthalpy_ev": 4.309}
{"bond": "C-H", "radicals_formed": "[CH2]C(=O)OC(NC(=O)c1ccccc1)OC(C)=O + hydrogen atom ([H])", "bond_dissociation_enthalpy_ev": 4.272}
{"bond": "C-O", "radicals_formed": "acetyl radical (C[C]=O) + CC(=O)OC([O])NC(=O)c1ccccc1", "bond_dissociation_enthalpy_ev": 4.270}
{"bond": "C-N", "radicals_formed": "CC(=O)OC([NH])OC(C)=O + O=[C]c1ccccc1", "bond_dissociation_enthalpy_ev": 4.206}
{"bond": "C-C", "radicals_formed": "methyl radical ([CH3]) + CC(=O)OC(NC(=O)c1ccccc1)O[C]=O", "bond_dissociation_enthalpy_ev": 4.136}
{"bond": "C-O", "radicals_formed": "CC([O])=O + CC(=O)O[CH]NC(=O)c1ccccc1", "bond_dissociation_enthalpy_ev": 3.820}